Proton affinities (computed, isolated molecules, 298.15 K, from a machine-learned potential, ±2 kJ/mol):

CCc1cscc1N:

ion formed,atom,proton affinity (kJ/mol)
CCc1cscc1[NH3+],N,885.4

CCc1cscc1SC:

ion formed,atom,proton affinity (kJ/mol)
CCc1cscc1[SH+]C,S,845.8

CN(C)c1cscc1F:

ion formed,atom,proton affinity (kJ/mol)
C[NH+](C)c1cscc1F,N,918.9

CN(C)c1cscc1N:

ion formed,atom,proton affinity (kJ/mol)
C[NH+](C)c1cscc1N,N,951.3
CN(C)c1cscc1[NH3+],N,906.9

COc1cscc1Br:

ion formed,atom,proton affinity (kJ/mol)
C[OH+]c1cscc1Br,O,772.9